Enthalpies of homolysis, calculated (isolated molecules, 298.15 K, from a machine-learned potential, ±1.9 kJ/mol)

CN(CF)C(=O)CS

{"bond": "C-S", "radicals_formed": "[CH2]C(=O)N(C)CF + [SH]", "enthalpy_of_homolysis_kj_per_mol": 294.7}
{"bond": "C-C", "radicals_formed": "CN([C]=O)CF + [CH2]S", "enthalpy_of_homolysis_kj_per_mol": 330.3}
{"bond": "C-H", "radicals_formed": "CN(CF)C(=O)[CH]S + [H]", "enthalpy_of_homolysis_kj_per_mol": 355.0}
{"bond": "S-H", "radicals_formed": "CN(CF)C(=O)C[S] + [H]", "enthalpy_of_homolysis_kj_per_mol": 367.4}
{"bond": "C-N", "radicals_formed": "[CH3] + O=C(CS)[N]CF", "enthalpy_of_homolysis_kj_per_mol": 383.7}
{"bond": "C-N", "radicals_formed": "C[N]CF + O=[C]CS", "enthalpy_of_homolysis_kj_per_mol": 384.7}
{"bond": "C-H", "radicals_formed": "[CH2]N(CF)C(=O)CS + [H]", "enthalpy_of_homolysis_kj_per_mol": 397.7}
{"bond": "C-N", "radicals_formed": "C[N]C(=O)CS + [CH2]F", "enthalpy_of_homolysis_kj_per_mol": 398.9}
{"bond": "C-H", "radicals_formed": "CN([CH]F)C(=O)CS + [H]", "enthalpy_of_homolysis_kj_per_mol": 412.5}
{"bond": "C-F", "radicals_formed": "[CH2]N(C)C(=O)CS + [F]", "enthalpy_of_homolysis_kj_per_mol": 455.3}

CN(CN)C(=O)CBr

{"bond": "C-Br", "radicals_formed": "[CH2]C(=O)N(C)CN + [Br]", "enthalpy_of_homolysis_kj_per_mol": 272.8}
{"bond": "C-N", "radicals_formed": "[CH2]N(C)C(=O)CBr + [NH2]", "enthalpy_of_homolysis_kj_per_mol": 339.8}
{"bond": "C-C", "radicals_formed": "CN([C]=O)CN + [CH2]Br", "enthalpy_of_homolysis_kj_per_mol": 347.1}
{"bond": "C-N", "radicals_formed": "C[N]C(=O)CBr + [CH2]N", "enthalpy_of_homolysis_kj_per_mol": 358.3}
{"bond": "C-N", "radicals_formed": "[CH3] + NC[N]C(=O)CBr", "enthalpy_of_homolysis_kj_per_mol": 373.6}
{"bond": "C-N", "radicals_formed": "C[N]CN + O=[C]CBr", "enthalpy_of_homolysis_kj_per_mol": 376.6}
{"bond": "C-H", "radicals_formed": "CN([CH]N)C(=O)CBr + [H]", "enthalpy_of_homolysis_kj_per_mol": 379.7}
{"bond": "C-H", "radicals_formed": "[CH2]N(CN)C(=O)CBr + [H]", "enthalpy_of_homolysis_kj_per_mol": 384.7}
{"bond": "C-H", "radicals_formed": "CN(CN)C(=O)[CH]Br + [H]", "enthalpy_of_homolysis_kj_per_mol": 397.3}
{"bond": "N-H", "radicals_formed": "CN(C[NH])C(=O)CBr + [H]", "enthalpy_of_homolysis_kj_per_mol": 425.1}

CN(CN)C(=O)CCl

{"bond": "C-Cl", "radicals_formed": "[CH2]C(=O)N(C)CN + [Cl]", "enthalpy_of_homolysis_kj_per_mol": 329.2}
{"bond": "C-C", "radicals_formed": "CN([C]=O)CN + [CH2]Cl", "enthalpy_of_homolysis_kj_per_mol": 341.2}
{"bond": "C-N", "radicals_formed": "[CH2]N(C)C(=O)CCl + [NH2]", "enthalpy_of_homolysis_kj_per_mol": 342.2}
{"bond": "C-N", "radicals_formed": "C[N]C(=O)CCl + [CH2]N", "enthalpy_of_homolysis_kj_per_mol": 360.1}
{"bond": "C-N", "radicals_formed": "[CH3] + NC[N]C(=O)CCl", "enthalpy_of_homolysis_kj_per_mol": 375.5}
{"bond": "C-N", "radicals_formed": "C[N]CN + O=[C]CCl", "enthalpy_of_homolysis_kj_per_mol": 379.5}
{"bond": "C-H", "radicals_formed": "[CH2]N(CN)C(=O)CCl + [H]", "enthalpy_of_homolysis_kj_per_mol": 385.6}
{"bond": "C-H", "radicals_formed": "CN([CH]N)C(=O)CCl + [H]", "enthalpy_of_homolysis_kj_per_mol": 390.4}
{"bond": "C-H", "radicals_formed": "CN(CN)C(=O)[CH]Cl + [H]", "enthalpy_of_homolysis_kj_per_mol": 392.0}
{"bond": "N-H", "radicals_formed": "CN(C[NH])C(=O)CCl + [H]", "enthalpy_of_homolysis_kj_per_mol": 426.1}

CN(CN)C(=O)CF

{"bond": "C-N", "radicals_formed": "[CH2]N(C)C(=O)CF + [NH2]", "enthalpy_of_homolysis_kj_per_mol": 344.8}
{"bond": "C-C", "radicals_formed": "CN([C]=O)CN + [CH2]F", "enthalpy_of_homolysis_kj_per_mol": 353.2}
{"bond": "C-N", "radicals_formed": "C[N]C(=O)CF + [CH2]N", "enthalpy_of_homolysis_kj_per_mol": 363.1}
{"bond": "C-N", "radicals_formed": "[CH3] + NC[N]C(=O)CF", "enthalpy_of_homolysis_kj_per_mol": 377.8}
{"bond": "C-N", "radicals_formed": "C[N]CN + O=[C]CF", "enthalpy_of_homolysis_kj_per_mol": 382.9}
{"bond": "C-H", "radicals_formed": "CN([CH]N)C(=O)CF + [H]", "enthalpy_of_homolysis_kj_per_mol": 389.2}
{"bond": "C-H", "radicals_formed": "[CH2]N(CN)C(=O)CF + [H]", "enthalpy_of_homolysis_kj_per_mol": 389.7}
{"bond": "C-H", "radicals_formed": "CN(CN)C(=O)[CH]F + [H]", "enthalpy_of_homolysis_kj_per_mol": 397.6}
{"bond": "N-H", "radicals_formed": "CN(C[NH])C(=O)CF + [H]", "enthalpy_of_homolysis_kj_per_mol": 427.6}
{"bond": "C-F", "radicals_formed": "[CH2]C(=O)N(C)CN + [F]", "enthalpy_of_homolysis_kj_per_mol": 445.2}